# Geometry and vibrations, calculated (isolated molecules, Å, at the energy minimum)

## C#CC(=C)c1ncccn1, C8H6N2

Harmonic vibrations (cm^-1): 40, 129, 130, 262, 263, 402, 416, 435, 453, 620, 622, 637, 640, 650, 726, 772, 813, 844, 925, 958, 1004, 1007, 1008, 1091, 1112, 1180, 1218, 1290, 1366, 1420, 1464, 1469, 1604, 1620, 1648, 2167, 3172, 3176, 3180, 3224, 3277, 3466
Zero-point energy: 74.2 kcal/mol
Entropy at 298.15 K (vibrations below 60 cm^-1 counted as 60): 379.3 J/(mol K)
Rotational constants (GHz): 2.988, 1.035, 0.769

16
C#CC(=C)c1ncccn1 C8H6N2
C -0.9887 -0.0863 -3.3359
C -0.4269 -0.4309 -2.3256
C 0.2566 -0.8757 -1.1497
C 1.0233 -1.9777 -1.1731
C 0.0898 -0.0815 0.0940
N 0.7326 -0.5186 1.1853
C 0.5728 0.1989 2.2919
C -0.2144 1.3424 2.3320
C -0.8311 1.7038 1.1464
N -0.6877 1.0012 0.0217
H -1.4872 0.2255 -4.2192
H 1.1349 -2.5449 -2.0840
H 1.5325 -2.2989 -0.2783
H 1.0918 -0.1552 3.1733
H -0.3363 1.9170 3.2368
H -1.4620 2.5809 1.0846

## CC(=O)Nc1cccc(CF)c1, C9H10FNO

Harmonic vibrations (cm^-1): 13, 26, 43, 81, 123, 191, 230, 255, 310, 346, 434, 440, 522, 539, 556, 613, 628, 676, 701, 782, 791, 896, 922, 942, 972, 989, 1014, 1027, 1049, 1057, 1090, 1121, 1186, 1188, 1269, 1273, 1277, 1327, 1357, 1402, 1410, 1472, 1482, 1500, 1510, 1517, 1578, 1648, 1662, 1759, 3055, 3056, 3104, 3133, 3160, 3168, 3198, 3223, 3231, 3642
Zero-point energy: 110.3 kcal/mol
Entropy at 298.15 K (vibrations below 60 cm^-1 counted as 60): 450.6 J/(mol K)
Rotational constants (GHz): 1.919, 0.494, 0.395

22
CC(=O)Nc1cccc(CF)c1 C9H10FNO
C -1.3041 -3.2218 1.8191
C -0.7953 -1.8301 1.5260
O -0.6631 -0.9975 2.4016
N -0.5267 -1.5982 0.2032
C -0.0745 -0.4161 -0.4088
C 0.0869 -0.4436 -1.7978
C 0.5343 0.6811 -2.4679
C 0.8288 1.8501 -1.7698
C 0.6672 1.8743 -0.3924
C 0.9836 3.1036 0.4108
F 1.3167 4.1657 -0.4103
C 0.2158 0.7479 0.2963
H -2.3841 -3.1759 1.9510
H -0.8648 -3.5575 2.7533
H -1.0772 -3.9365 1.0308
H -0.6787 -2.3702 -0.4207
H -0.1401 -1.3491 -2.3465
H 0.6549 0.6485 -3.5412
H 1.1773 2.7304 -2.2872
H 1.8306 2.9239 1.0732
H 0.1251 3.4050 1.0104
H 0.0875 0.7659 1.3668

## CN(C)c1ccc2ccc(Cl)cc2n1, C11H11ClN2

Harmonic vibrations (cm^-1): 58, 82, 109, 116, 128, 169, 191, 258, 268, 312, 336, 392, 403, 430, 474, 511, 536, 611, 630, 642, 686, 713, 780, 789, 806, 840, 897, 920, 951, 963, 985, 1010, 1088, 1094, 1133, 1148, 1160, 1172, 1204, 1226, 1269, 1279, 1335, 1368, 1408, 1421, 1446, 1451, 1471, 1487, 1502, 1510, 1517, 1535, 1558, 1597, 1650, 1664, 3001, 3013, 3096, 3111, 3144, 3166, 3178, 3180, 3217, 3218, 3234
Zero-point energy: 124.7 kcal/mol
Entropy at 298.15 K (vibrations below 60 cm^-1 counted as 60): 464.8 J/(mol K)
Rotational constants (GHz): 1.490, 0.318, 0.263

25
CN(C)c1ccc2ccc(Cl)cc2n1 C11H11ClN2
C 1.7534 2.6056 0.3160
N 1.3100 1.5825 1.2447
C 2.1355 1.3601 2.4130
C 0.5480 0.5579 0.7456
C 0.2699 -0.5940 1.5539
C -0.5289 -1.5739 1.0498
C -1.0672 -1.4504 -0.2546
C -1.9039 -2.4224 -0.8428
C -2.3900 -2.2544 -2.1146
C -2.0370 -1.0916 -2.8272
Cl -2.6571 -0.8942 -4.4328
C -1.2261 -0.1252 -2.2925
C -0.7224 -0.2871 -0.9807
N 0.0811 0.6903 -0.4820
H 2.5159 2.2309 -0.3734
H 2.1647 3.4333 0.8877
H 0.9136 2.9539 -0.2747
H 2.9054 0.5992 2.2475
H 1.5322 1.0642 3.2684
H 2.6272 2.2943 2.6675
H 0.6850 -0.6891 2.5435
H -0.7551 -2.4532 1.6390
H -2.1605 -3.3081 -0.2764
H -3.0318 -2.9894 -2.5757
H -0.9619 0.7611 -2.8492